# Conformers (calculated, isolated molecules, atoms numbered as in the SMILES, hydrogens last, ±0.4 kJ/mol)

## C#C[C@]1(CC)[C@H](SC)CC[C@H]1C(=O)Nc1cccc2n[nH]cc12

| conformer | shape | energy above the lowest (kJ/mol) |
| --- | --- | --- |
| 1 | C2-C3-C4-C5 52°; C3-C6-S7-C8 164°; C10-C11-C12-O13 39°; C11-C12-N14-C15 -174°; C12-N14-C15-C16 -13° | 0.00 |
| 2 | C2-C3-C4-C5 54°; C3-C6-S7-C8 163°; C10-C11-C12-O13 45°; C11-C12-N14-C15 -178°; C12-N14-C15-C16 -2° | 0.12 |
| 3 | C2-C3-C4-C5 55°; C3-C6-S7-C8 104°; C10-C11-C12-O13 46°; C11-C12-N14-C15 179°; C12-N14-C15-C16 -149° | 0.94 |
| 4 | C2-C3-C4-C5 52°; C3-C6-S7-C8 -87°; C10-C11-C12-O13 45°; C11-C12-N14-C15 -176°; C12-N14-C15-C16 1° | 2.90 |

## C#C[C@]1(CC)[C@@H](SC)CC[C@@H]1C(=O)Nc1cccc2n[nH]cc12

| conformer | shape | energy above the lowest (kJ/mol) |
| --- | --- | --- |
| 1 | C2-C3-C4-C5 60°; C3-C6-S7-C8 -79°; C10-C11-C12-O13 -28°; C11-C12-N14-C15 168°; C12-N14-C15-C16 -142° | 0.00 |
| 2 | C2-C3-C4-C5 59°; C3-C6-S7-C8 90°; C10-C11-C12-O13 -26°; C11-C12-N14-C15 167°; C12-N14-C15-C16 -141° | 8.89 |
| 3 | C2-C3-C4-C5 -59°; C3-C6-S7-C8 76°; C10-C11-C12-O13 120°; C11-C12-N14-C15 -179°; C12-N14-C15-C16 4° | 10.79 |
| 4 | C2-C3-C4-C5 -63°; C3-C6-S7-C8 -173°; C10-C11-C12-O13 -147°; C11-C12-N14-C15 176°; C12-N14-C15-C16 4° | 12.00 |
| 5 | C2-C3-C4-C5 178°; C3-C6-S7-C8 -167°; C10-C11-C12-O13 -31°; C11-C12-N14-C15 169°; C12-N14-C15-C16 18° | 15.65 |

## CC(=N)Cc1ccc([N+](=O)[O-])cc1

| conformer | shape | energy above the lowest (kJ/mol) |
| --- | --- | --- |
| 1 | C1-C2-C4-C5 72°; C2-C4-C5-C6 -113°; C7-C8-N9-O10 -1° | 0.00 |
| 2 | C1-C2-C4-C5 179°; C2-C4-C5-C6 -88°; C7-C8-N9-O10 0° | 1.22 |
| 3 | C1-C2-C4-C5 64°; C2-C4-C5-C6 -118°; C7-C8-N9-O10 -179° | 4.25 |

## CS(=O)(=O)C/N=C\CCc1ccccc1

| conformer | shape | energy above the lowest (kJ/mol) |
| --- | --- | --- |
| 1 | C1-S2-C5-N6 -55°; S2-C5-N6-C7 -93°; N6-C7-C8-C9 -99°; C7-C8-C9-C10 69°; C8-C9-C10-C11 -93° | 0.00 |
| 2 | C1-S2-C5-N6 57°; S2-C5-N6-C7 96°; N6-C7-C8-C9 -115°; C7-C8-C9-C10 -57°; C8-C9-C10-C11 104° | 3.41 |
| 3 | C1-S2-C5-N6 57°; S2-C5-N6-C7 160°; N6-C7-C8-C9 -101°; C7-C8-C9-C10 72°; C8-C9-C10-C11 -91° | 4.40 |
| 4 | C1-S2-C5-N6 -55°; S2-C5-N6-C7 180°; N6-C7-C8-C9 -102°; C7-C8-C9-C10 65°; C8-C9-C10-C11 -93° | 4.50 |

## CS[C@H]1N[C@@H]1c1ccc([N+](=O)[O-])cc1

| conformer | shape | energy above the lowest (kJ/mol) |
| --- | --- | --- |
| 1 | C1-S2-C3-N4 81°; N4-C5-C6-C7 169°; C8-C9-N10-O11 -179° | 0.00 |
| 2 | C1-S2-C3-N4 -148°; N4-C5-C6-C7 167°; C8-C9-N10-O11 0° | 4.63 |
| 3 | C1-S2-C3-N4 70°; N4-C5-C6-C7 -145°; C8-C9-N10-O11 180° | 15.73 |
| 4 | C1-S2-C3-N4 71°; N4-C5-C6-C7 -124°; C8-C9-N10-O11 0° | 15.77 |

## C[Si](C)(C)[C@@H]1C=C[C@@H](CF)C=C1

| conformer | shape | energy above the lowest (kJ/mol) |
| --- | --- | --- |
| 1 | C1-Si2-C5-C6 -179°; C7-C8-C9-F10 -174° | 0.00 |
| 2 | C1-Si2-C5-C6 62°; C7-C8-C9-F10 63° | 3.84 |